## Bonds broken and formed (calculated, isolated molecules, 298.15 K, bond dissociation enthalpies in kJ/mol, ±2 kJ/mol)

OCC1CCCC1 + [H][H] -> CO + C1CCCC1; broken C-C in OCC1CCCC1 346.7, H-H in [H][H] 435.4; formed C-H in CO 401.6, C-H in C1CCCC1 402.0; ΔH 782.1 - 803.6 = -21.5 kJ/mol

Cc1c[nH]c(C#N)n1 + O -> Cc1c[nH]c(O)n1 + C#N; broken C-C in Cc1c[nH]c(C#N)n1 564.9, O-H in O 496.4; formed C-O in Cc1c[nH]c(O)n1 498.5, C-H in C#N 528.3; ΔH 1061.3 - 1026.8 = 34.5 kJ/mol

COC(=O)c1ccon1 + [H][H] -> C + O=C(O)c1ccon1; broken C-O in COC(=O)c1ccon1 376.0, H-H in [H][H] 435.4; formed C-H in C 438.0, O-H in O=C(O)c1ccon1 467.0; ΔH 811.4 - 905.0 = -93.6 kJ/mol